# Calculated enthalpies of homolysis of COCC(N)CS (isolated molecules, 298.15 K, machine-learned potential, ±0.4 kcal/mol)

bond: radicals formed; enthalpy of homolysis (kcal/mol)
- C-O: methyl radical, [CH3] + NC(C[O])CS; 83.3
- C-O: methoxy radical, C[O] + [CH2]C(N)CS; 86.6
- C-C: [CH2]OC + N[CH]CS; 79.2
- C-N: COC[CH]CS + amino radical, [NH2]; 86.7
- C-C: COC[CH]N + [CH2]S; 77.4
- C-S: [CH2]C(N)COC + sulfanyl radical, [SH]; 75.5
- C-H: [CH2]OCC(N)CS + hydrogen atom, [H]; 96.3
- C-H: CO[CH]C(N)CS + hydrogen atom, [H]; 95.9
- C-H: COC[C](N)CS + hydrogen atom, [H]; 89.7
- N-H: COCC([NH])CS + hydrogen atom, [H]; 100.8
- C-H: COCC(N)[CH]S + hydrogen atom, [H]; 94.7
- S-H: COCC(N)C[S] + hydrogen atom, [H]; 86.9